## Calculated vibrations (isolated molecules, harmonic)

### OB(O)N1CCCCC1, C5H12BNO2

Frequencies (harmonic, cm-1): 60, 84, 169, 244, 258, 287, 350, 406, 431, 442, 470, 497, 557, 656, 716, 825, 851, 867, 914, 954, 964, 976, 1016, 1059, 1083, 1101, 1172, 1185, 1192, 1267, 1290, 1316, 1325, 1361, 1375, 1385, 1388, 1394, 1422, 1482, 1490, 1497, 1502, 1513, 1565, 2979, 2980, 3017, 3031, 3032, 3076, 3080, 3086, 3128, 3129, 3914, 3920
Zero-point energy: 483 kJ/mol
Entropy at 298.15 K (vibrations below 60 cm^-1 counted as 60): 390.0 J/(mol K)
Rotational constants (GHz): 2.921, 1.175, 0.914

### C[Si](C)(C)[C@@H](O)CC(F)F, C6H14F2OSi

Frequencies (harmonic, cm-1): 36, 55, 86, 110, 138, 152, 159, 171, 182, 183, 205, 223, 278, 312, 379, 410, 476, 492, 572, 624, 680, 698, 706, 720, 767, 782, 856, 866, 873, 884, 968, 1066, 1091, 1099, 1156, 1198, 1252, 1288, 1288, 1293, 1299, 1366, 1395, 1402, 1434, 1457, 1460, 1462, 1466, 1471, 1474, 1479, 2946, 3027, 3029, 3032, 3049, 3088, 3108, 3109, 3111, 3112, 3112, 3119, 3125, 3820
Zero-point energy: 513 kJ/mol
Entropy at 298.15 K (vibrations below 60 cm^-1 counted as 60): 490.7 J/(mol K)
Rotational constants (GHz): 1.858, 0.564, 0.511

### COC[C@@H](O)/C=C/Cl, C5H9ClO2

Frequencies (harmonic, cm-1): 59, 86, 109, 150, 198, 228, 240, 296, 358, 414, 433, 542, 637, 808, 863, 905, 960, 989, 1022, 1107, 1158, 1185, 1190, 1226, 1231, 1267, 1280, 1311, 1358, 1408, 1448, 1481, 1502, 1507, 1522, 1691, 2989, 2992, 3005, 3041, 3065, 3146, 3182, 3245, 3811
Zero-point energy: 363 kJ/mol
Entropy at 298.15 K (vibrations below 60 cm^-1 counted as 60): 405.2 J/(mol K)
Rotational constants (GHz): 5.418, 0.576, 0.544